**Isomers, calculated (isolated molecules, 298.15 K, machine-learned potential, ±1.3 kJ/mol)**

C16H18OS

| isomer | relative enthalpy (kJ/mol) |
| --- | --- |
| COc1ccc([C@H]2CC[C@@H](c3cccs3)C2)cc1 | 0 |
| COc1ccc([C@H]2CC[C@H](c3cccs3)C2)cc1 | 1 |

C13H16ClFN2O5S2

| isomer | relative enthalpy (kJ/mol) |
| --- | --- |
| C[C@]1(CO)CCS[C@@H](C=O)[C@@]1(F)S(=O)(=O)c1nc(C(=O)CCl)c[nH]1 | 0 |
| C[C@]1(CO)CCS[C@H](C=O)[C@@]1(F)S(=O)(=O)c1nc(C(=O)CCl)c[nH]1 | 8 |
| C[C@]1(CO)CCS[C@H](C=O)[C@]1(F)S(=O)(=O)c1nc(C(=O)CCl)c[nH]1 | 11 |
| C[C@]1(CO)CCS[C@@H](C=O)[C@]1(F)S(=O)(=O)c1nc(C(=O)CCl)c[nH]1 | 21 |